Molecules relaxed and distorted, computed positions (Å). Atoms in the order of the SMILES, hydrogens last

C[S@](=O)/C=C\[C@H](S)C=O

606 meV higher:
atom x y z
C1 0.176 -2.470 0.053
S2 0.109 -1.152 1.276
O3 -1.223 -0.497 1.148
C4 1.461 -0.148 0.575
C5 1.140 1.061 -0.063
C6 -0.165 1.711 -0.431
S7 -0.897 2.685 0.915
C8 -1.168 0.775 -1.097
O9 -0.829 -0.073 -1.884
H10 -0.551 -3.213 0.370
H11 1.177 -2.897 0.066
H12 -0.073 -2.061 -0.922
H13 2.347 -0.448 0.763
H14 2.028 1.623 -0.327
H15 0.051 2.466 -1.193
H16 -1.239 1.615 1.646
H17 -2.223 0.981 -0.869

Relaxed:
atom x y z
C1 0.176 -2.470 0.053
S2 0.109 -1.152 1.276
O3 -1.223 -0.497 1.148
C4 1.341 -0.107 0.550
C5 1.140 1.061 -0.063
C6 -0.165 1.711 -0.431
S7 -0.897 2.685 0.915
C8 -1.168 0.775 -1.097
O9 -0.829 -0.073 -1.884
H10 -0.551 -3.213 0.370
H11 1.177 -2.897 0.066
H12 -0.073 -2.061 -0.922
H13 2.347 -0.448 0.763
H14 2.028 1.623 -0.327
H15 0.051 2.466 -1.193
H16 -1.239 1.615 1.646
H17 -2.223 0.981 -0.869

CC(=O)O[C@H](COC(F)(F)F)[C@@H]1CO1

2186 meV higher:
atom x y z
C1 3.064 -1.078 -0.038
C2 1.576 -1.394 0.117
O3 0.996 -2.358 -0.018
O4 1.034 -0.105 0.171
C5 -0.462 -0.142 0.220
C6 -0.858 1.131 -0.316
O7 -0.483 1.161 -1.722
C8 -0.827 2.265 -2.382
F9 -2.215 2.564 -2.299
F10 -0.481 2.205 -3.607
F11 -0.181 3.421 -1.852
C12 -0.976 -0.378 1.630
C13 -1.381 -1.681 2.138
O14 -2.345 -0.690 1.768
H15 3.459 -0.583 0.927
H16 3.552 -2.138 -0.046
H17 3.343 -0.609 -0.816
H18 -0.753 -1.047 -0.455
H19 -0.366 2.035 0.208
H20 -2.080 1.187 -0.253
H21 -0.603 0.385 2.318
H22 -1.412 -1.859 3.119
H23 -1.380 -2.597 1.422

Relaxed:
atom x y z
C1 3.083 -1.149 0.049
C2 1.598 -1.330 0.094
O3 1.011 -2.379 0.044
O4 0.976 -0.132 0.193
C5 -0.455 -0.163 0.197
C6 -0.924 1.155 -0.360
O7 -0.562 1.179 -1.746
C8 -0.859 2.315 -2.388
F9 -2.169 2.590 -2.364
F10 -0.481 2.192 -3.646
F11 -0.239 3.377 -1.863
C12 -0.957 -0.343 1.602
C13 -1.413 -1.648 2.068
O14 -2.350 -0.628 1.694
H15 3.414 -0.603 0.928
H16 3.563 -2.120 0.004
H17 3.348 -0.560 -0.826
H18 -0.807 -0.982 -0.429
H19 -0.441 1.983 0.161
H20 -2.005 1.226 -0.255
H21 -0.588 0.379 2.324
H22 -1.388 -1.867 3.127
H23 -1.353 -2.488 1.392